Geometry and vibrations (computed, gas phase, Å, at the energy minimum)

C=C(/C=C\CCO)c1ccc(C#N)cc1, C13H13NO:

Harmonic vibrations (cm^-1): 30, 46, 57, 62, 114, 132, 145, 188, 230, 245, 291, 339, 369, 401, 407, 431, 478, 493, 547, 559, 612, 643, 664, 668, 712, 760, 794, 810, 854, 855, 863, 901, 923, 951, 977, 990, 1004, 1014, 1040, 1084, 1099, 1126, 1140, 1197, 1199, 1221, 1233, 1283, 1301, 1333, 1344, 1358, 1382, 1417, 1426, 1432, 1458, 1492, 1518, 1546, 1600, 1639, 1658, 1685, 2280, 3011, 3056, 3110, 3130, 3142, 3148, 3161, 3190, 3199, 3210, 3213, 3242, 3803
Zero-point energy: 596 kJ/mol
Entropy at 298.15 K (vibrations below 60 cm^-1 counted as 60): 502.1 J/(mol K)
Rotational constants (GHz): 1.017, 0.363, 0.332

28
C13H13NO
C -0.716 1.759 -1.086
C 0.126 0.088 1.834
H 0.280 -2.217 -0.641
H 2.820 -1.821 -0.003
C 1.749 1.403 -0.499
C 0.581 -0.559 0.682
C 2.797 -0.789 -0.322
H 0.600 1.007 2.150
H 2.735 1.850 -0.544
C 0.713 2.166 -0.889
H -0.671 2.051 -3.231
H -1.974 1.003 -2.664
H 0.734 0.275 -2.609
H 0.956 3.176 -1.203
C -0.044 -1.737 0.271
H -1.016 0.968 -0.404
C -2.634 -2.157 2.907
N -3.518 -2.589 3.518
C -1.100 -2.267 0.998
H -1.269 0.059 3.467
C 1.734 -0.008 -0.071
C -1.541 -1.617 2.152
H -1.592 -3.172 0.673
C -0.929 1.263 -2.517
C -0.923 -0.436 2.571
O -0.192 0.084 -2.784
H 3.661 -0.401 -0.843
H -1.369 2.617 -0.916

C=C(/C=C\CCO)c1ccc(Cl)cc1, C12H13ClO:

Harmonic vibrations (cm^-1): 29, 55, 61, 91, 108, 143, 212, 226, 238, 308, 315, 360, 383, 417, 418, 436, 483, 520, 540, 630, 644, 695, 737, 758, 797, 802, 843, 856, 862, 896, 951, 952, 970, 986, 1006, 1020, 1033, 1087, 1114, 1119, 1123, 1132, 1199, 1201, 1236, 1279, 1291, 1314, 1330, 1351, 1388, 1423, 1425, 1444, 1463, 1487, 1519, 1530, 1610, 1643, 1662, 1688, 3011, 3035, 3107, 3115, 3129, 3149, 3150, 3186, 3192, 3212, 3213, 3247, 3808
Zero-point energy: 577 kJ/mol
Entropy at 298.15 K (vibrations below 60 cm^-1 counted as 60): 487.9 J/(mol K)
Rotational constants (GHz): 2.224, 0.213, 0.200

27
C12H13ClO
C -2.363 -1.638 -2.790
H 0.655 3.464 2.625
H -0.910 -0.113 -2.345
C 0.448 1.662 1.464
C 3.052 1.095 2.252
H -0.563 1.891 1.156
Cl 3.279 3.363 3.701
H -2.213 -1.544 -3.863
O -1.593 -2.758 -2.387
H 2.038 -1.029 -0.971
H -2.580 0.455 -2.456
H -1.700 -2.854 -1.436
C 0.326 -0.432 0.107
C 2.362 0.215 1.430
H 2.838 -0.706 1.124
C 2.426 2.262 2.672
C -1.940 -0.351 -2.086
C 1.126 2.553 2.287
C -1.133 -0.519 0.322
C 0.973 -1.146 -0.828
H 0.454 -1.848 -1.464
H 4.058 0.877 2.577
H -3.428 -1.824 -2.614
C 1.056 0.488 1.012
C -2.102 -0.469 -0.604
H -1.440 -0.567 1.362
H -3.126 -0.527 -0.247